# Electron affinities of radicals (calculated, isolated molecules, 298.15 K, from a machine-learned potential, ±0.02 eV)

radical: anion; electron affinity (eV)
[NH]c1n[nH]cc1Cl: [NH-]c1n[nH]cc1Cl; 1.647
O=C(S)[CH]C1CCC1: O=C(S)[CH-]C1CCC1; 2.120
NC1=N[N]C=C1Cl: Nc1n[n-]cc1Cl; 2.550
[O]CCOc1cccc(C=O)c1: O=Cc1cccc(OCC[O-])c1; 2.588
[O]c1c[nH]c([N+](=O)[O-])n1: O=[N+]([O-])c1nc([O-])c[nH]1; 2.745
O=C([S])CC1CCC1: O=C([S-])CC1CCC1; 2.893
O=[N+]([O-])C1=NC(O)=C[N]1: O=[N+]([O-])c1nc(O)c[n-]1; 3.380